Conformers of CSc1nc2ccc(C(F)(F)F)cc2[nH]1, calculated (isolated molecules, atoms numbered as in the SMILES, hydrogens last, ±0.4 kJ/mol)

conformer: shape, ΔE (kJ/mol)
1: C1-S2-C3-N4 1°; C7-C8-C9-F10 56°, 0.0
2: C1-S2-C3-N4 -1°; C7-C8-C9-F10 -87°, 0.3